Car cut from silicon, H64Si57, heated, 1.5 ps at each temperature, computed

temperature (K),bonds left from before heating,pieces,outcome
300,100%,1,holds its shape
700,100%,1,holds its shape
1100,100%,1,holds its shape
1600,100%,1,holds its shape
2200,100%,1,holds its shape


Chair cut from calcium oxide, Ca21O21

Root-mean-square spreads of the atoms along three axes (Å): as cut 3.8 × 3.2 × 2.7, relaxed 2.8 × 2.3 × 1.9

Energy released: 39.3 eV, ±2%


Elephant cut from zinc sulfide, Zn23S23, heated, 1.5 ps at each temperature

| temperature (K) | bonds left from before heating | pieces | outcome |
| --- | --- | --- | --- |
| 300 | 100% | 1 | holds its shape |
| 700 | 97% | 1 | holds its shape |
| 1100 | 96% | 1 | holds its shape |
| 1600 | 87% | 1 | bends but holds |
| 2200 | 80% | 1 | rearranges |


Letter cut from silver, Ag38

Root-mean-square spreads of the atoms along three axes (Å): as cut 4.3 × 3.3 × 1.5, relaxed 3.4 × 2.2 × 1.8

Energy released: 13.1 eV, error not measured

As cut (Å):
Ag (-4.06, -2.05, 1.99); Ag (-4.04, -2.04, 6.09); Ag (-4.08, -2.01, 10.14); Ag (-4.06, 0.01, -0.01); Ag (-4.09, -0.02, 4.07); Ag (-4.06, 0.04, 8.13); Ag (-4.06, -0.02, 12.19); Ag (-4.07, 2.04, 2.01); Ag (-4.07, 2.04, 6.10); Ag (-4.05, 2.01, 10.16); Ag (-2.04, -2.04, 8.12); Ag (-2.02, 0.00, 2.00); Ag (-2.05, -0.01, 6.07); Ag (-1.98, -0.01, 10.13); Ag (-0.04, -2.01, 6.08); Ag (0.01, -0.02, 4.09); Ag (0.03, 0.03, 8.10); Ag (-0.03, 2.02, 6.10); Ag (2.00, -2.02, 4.04); Ag (2.02, 0.00, 2.02); Ag (2.04, 0.02, 6.07); Ag (2.01, 2.07, 4.06); Ag (4.04, -1.99, 2.07); Ag (4.04, -0.04, 0.01); Ag (4.04, -0.05, 4.06); Ag (4.08, 0.00, 8.10); Ag (4.06, 2.03, 2.01); Ag (6.08, -2.02, 0.05); Ag (6.10, -2.07, 4.06); Ag (6.11, -2.04, 8.11); Ag (6.07, -2.04, 12.18); Ag (6.11, -0.02, -2.03); Ag (6.12, 0.00, 2.00); Ag (6.07, -0.03, 6.07); Ag (6.12, -0.01, 10.17); Ag (6.08, 2.03, -0.01); Ag (6.14, 2.06, 4.07); Ag (6.10, 2.06, 8.13)

Relaxed (Å):
Ag -1.91 -2.54 3.96
Ag -2.51 -2.43 6.72
Ag -2.81 -1.64 9.37
Ag -3.61 -1.07 2.26
Ag -3.50 -0.54 4.91
Ag -3.31 0.25 7.41
Ag -3.57 1.08 9.97
Ag -3.71 1.63 3.30
Ag -1.95 1.85 5.48
Ag -2.27 2.74 8.09
Ag -0.23 -2.21 8.34
Ag -1.39 0.20 3.20
Ag -0.57 -0.51 6.19
Ag -1.08 0.44 9.00
Ag 0.02 -3.38 5.84
Ag 0.67 -1.55 3.83
Ag 1.48 -0.06 8.48
Ag 0.33 2.15 7.23
Ag 2.60 -3.45 4.38
Ag 1.08 0.41 1.93
Ag 2.08 -1.52 6.29
Ag 0.70 1.34 4.53
Ag 2.72 -2.01 1.96
Ag 3.68 0.51 1.17
Ag 3.15 -0.17 3.97
Ag 2.84 1.44 6.20
Ag 2.71 2.46 3.01
Ag 5.27 -1.76 0.93
Ag 5.01 -2.31 3.64
Ag 4.54 -2.74 6.33
Ag 2.92 2.19 8.80
Ag 6.20 0.75 0.12
Ag 5.93 0.18 2.84
Ag 5.50 -0.28 5.54
Ag 4.11 -0.42 7.92
Ag 5.26 2.70 1.85
Ag 4.97 2.21 4.53
Ag 5.32 1.98 7.25


Table cut from silver, Ag28

Root-mean-square spreads of the atoms along three axes (Å): as cut 4.1 × 3.6 × 2.2, relaxed 2.5 × 2.1 × 1.7

Energy released: 20.7 eV, error not measured


Windmill cut from diamond, C30H38, heated, 1.5 ps at each temperature

| temperature (K) | bonds left from before heating | pieces | outcome |
| --- | --- | --- | --- |
| 300 | 100% | 1 | holds its shape |
| 700 | 100% | 1 | holds its shape |
| 1100 | 100% | 1 | holds its shape |
| 1600 | 100% | 1 | holds its shape |
| 2200 | 100% | 1 | holds its shape |